# Isomers, computed (isolated molecules, 298.15 K)

## C6H9ClF2 (±0.8 kJ/mol)

isomer: ΔH relative to the lowest isomer listed (kJ/mol)
FC(F)[C@H]1CC[C@@H](Cl)C1: 0.0
FC(F)[C@H]1CC[C@H](Cl)C1: 0.1

## C9H15NO2 (±2 kJ/mol)

O=C(CC1CCC1)NC[C@H]1CO1: 162.5
CC(=O)CC(=O)/N=C/C(C)(C)C: 20.1
C=CCCC(=O)O/N=C/C(C)C: 192.7
COC/C=N\C(=O)CC1CCC1: 183.0
CC(C)(C)/C=N/C(=O)C[C@H]1CO1: 141.7
CC#CC[C@H](C)OC(=O)CCN: 122.8
C=C(C)CNC(=O)CCC(C)=O: 0.0
CC#CCN(C)C(=O)CCOC: 211.4
C#CCCC(=O)N(C)CCOC: 218.1
C=C(C)CC(=O)N(C)CC(C)=O: 38.5
CC(=O)CCC(=O)NCC1CC1: 38.6
O=C(CC1CCC1)/N=C/CCO: 125.9